## Acidities, computed (isolated molecules, 298.15 K, ±2 kJ/mol)

### CCc1cccc(OC[N+](=O)[O-])c1

ion formed: atom | deprotonation enthalpy (kJ/mol)
CCc1cccc(O[CH-][N+](=O)[O-])c1: C | 1463

### CN(C)COc1cccc(C(=O)O)c1

CN(C)COc1cccc(C(=O)[O-])c1: O | 1420